Distorted molecules, computed positions (Å) and forces (eV/Å, ±0.009). Atoms in the order of the SMILES, hydrogens last

N#C/C=N/OC(=O)COC(F)(F)F

Energy above the relaxed shape: 1.125 eV

atom x y z Fx Fy Fz
N1 1.462 -0.063 4.647 -0.047 -0.360 -0.547
C2 1.628 -0.313 3.522 -0.164 0.979 2.442
C3 1.983 -0.436 2.192 -0.877 -1.465 -2.581
N4 1.002 -0.465 1.324 1.874 0.230 0.750
O5 1.580 -0.710 0.062 -1.192 0.281 -0.148
C6 0.601 -0.599 -0.912 2.142 -1.258 -4.517
O7 0.989 -0.762 -2.106 -1.915 0.828 4.933
C8 -0.835 -0.350 -0.431 3.030 6.892 -3.379
O9 -1.673 -0.235 -1.522 -1.178 -1.920 -2.094
C10 -1.901 0.941 -2.116 -1.258 0.433 2.655
F11 -2.589 1.689 -1.166 -0.055 -0.005 -1.139
F12 -0.840 1.601 -2.374 2.320 1.257 -0.415
F13 -2.589 0.865 -3.219 -0.586 -0.761 0.256
H14 2.986 -0.761 1.902 -0.168 0.517 0.098
H15 -1.144 -1.042 0.160 -2.035 -4.321 3.686
H16 -0.834 0.664 0.077 0.110 -1.330 -0.001

CP(C)CC[C@H](Br)C(=O)O

Energy above the relaxed shape: 0.331 eV

atom x y z Fx Fy Fz
C1 -1.422 -0.729 -2.604 -1.563 1.216 0.477
P2 -0.309 -1.525 -1.470 0.582 -0.049 1.450
C3 -1.528 -2.054 -0.169 -0.320 2.768 -0.142
C4 0.324 0.013 -0.614 0.043 -0.079 -0.944
C5 1.231 -0.288 0.536 0.366 0.010 1.223
C6 1.763 1.000 1.158 0.586 0.166 -0.014
Br7 3.116 0.597 2.561 -0.341 0.014 -0.288
C8 0.697 1.825 1.878 1.720 -0.137 -0.995
O9 -0.295 1.393 2.340 -1.946 -1.028 0.822
O10 1.035 3.101 1.917 -0.586 1.931 0.536
H11 -0.884 -0.215 -3.365 0.553 0.512 -0.573
H12 -2.143 -0.003 -2.123 0.781 -0.705 -0.369
H13 -2.002 -1.468 -3.107 -0.550 -0.654 -0.377
H14 -1.075 -2.389 0.723 0.726 -0.621 0.828
H15 -2.205 -1.203 0.150 0.755 -0.638 -0.493
H16 -2.156 -2.785 -0.563 -0.942 -1.468 -0.628
H17 0.875 0.614 -1.357 -0.172 -0.236 0.067
H18 -0.517 0.611 -0.289 -0.385 0.142 0.095
H19 2.077 -0.894 0.224 0.108 -0.016 -0.081
H20 0.719 -0.848 1.336 0.078 0.193 -0.327
H21 2.341 1.626 0.449 -0.536 -0.370 0.379
H22 0.316 3.611 2.389 1.042 -0.949 -0.646

C/N=C(\CCc1ccccc1)S(C)(=O)=O

Energy above the relaxed shape: 1.371 eV

atom x y z Fx Fy Fz
C1 -0.437 1.908 0.901 0.042 0.001 0.013
N2 -0.657 0.606 1.505 0.024 0.189 -0.006
C3 -1.229 -0.321 0.864 -0.248 -0.055 0.216
C4 -1.795 -0.377 -0.529 0.017 0.093 -0.028
C5 -0.790 -0.941 -1.555 -0.035 0.026 0.035
C6 0.479 -0.139 -1.602 0.015 -0.010 -0.007
C7 0.573 1.002 -2.398 -0.025 0.005 -0.004
C8 1.718 1.791 -2.379 0.012 0.012 -0.013
C9 2.788 1.446 -1.560 -0.030 -0.052 0.026
C10 2.707 0.303 -0.769 0.037 0.028 -0.023
C11 1.562 -0.485 -0.792 -0.022 0.007 0.001
S12 -1.354 -1.884 1.740 -12.147 11.511 7.825
C13 -0.812 -1.531 3.378 -0.248 0.222 0.024
O14 -2.744 -2.246 1.781 -0.018 0.226 0.100
O15 -0.527 -2.678 1.203 12.531 -12.171 -8.214
H16 -0.622 2.668 1.656 0.005 -0.014 -0.018
H17 -1.047 2.110 0.021 -0.004 0.004 -0.006
H18 0.613 1.967 0.610 -0.006 0.020 -0.006
H19 -2.101 0.625 -0.828 0.003 -0.013 -0.024
H20 -2.686 -1.005 -0.509 -0.011 -0.006 0.007
H21 -0.568 -1.976 -1.300 0.009 -0.007 -0.028
H22 -1.275 -0.934 -2.531 0.008 -0.021 -0.012
H23 -0.258 1.275 -3.038 0.016 -0.008 0.013
H24 1.776 2.671 -3.005 0.000 -0.002 0.005
H25 3.679 2.057 -1.543 0.012 0.009 -0.001
H26 3.540 0.023 -0.138 -0.006 0.003 0.003
H27 1.496 -1.372 -0.175 0.022 0.012 -0.010
H28 -0.892 -2.485 3.895 -0.011 -0.011 0.018
H29 0.214 -1.182 3.351 0.007 0.013 0.015
H30 -1.467 -0.791 3.823 0.051 -0.005 0.100

Cc1ccc(OS(=O)(=O)O)cc1

Energy above the relaxed shape: 4.881 eV

atom x y z Fx Fy Fz
C1 0.069 -2.527 -2.059 -0.173 -3.733 6.395
C2 -0.174 -1.469 -1.065 1.930 -0.671 -1.004
C3 0.380 -1.580 0.141 1.240 -2.216 5.815
C4 0.229 -0.595 1.139 -1.965 4.011 -1.766
C5 -0.437 0.696 0.825 1.275 -8.537 -6.189
O6 -0.720 1.597 1.645 -2.363 3.356 4.515
S7 0.128 2.966 1.718 6.925 -13.948 -14.847
O8 -0.347 3.530 2.731 -6.554 10.100 14.349
O9 0.176 3.213 0.323 0.923 2.677 0.324
O10 1.467 2.132 2.142 0.860 2.185 -2.025
C11 -0.991 0.654 -0.545 -0.348 6.993 6.759
C12 -0.799 -0.283 -1.350 -0.330 -6.061 -7.476
H13 -0.750 -3.201 -2.001 -1.207 -0.673 -0.106
H14 0.887 -3.266 -1.846 -0.259 1.169 0.430
H15 0.171 -2.353 -2.979 0.690 2.445 -7.187
H16 0.783 -2.572 0.695 -0.605 2.007 -2.218
H17 0.512 -0.681 2.136 0.794 -0.628 1.456
H18 1.979 2.092 1.277 -0.595 -0.190 1.619
H19 -1.527 1.527 -0.839 -0.415 0.541 -0.176
H20 -1.210 -0.382 -2.406 0.174 1.171 1.334